# Effects of one substituent (calculated, gas phase, 298.15 K, machine-learned potential, ±0.5 kcal/mol)

## Addition of bromine to the C=C bond with BrBr

{"substituent": "benzyl", "molecule": "C=CC(Cc1ccccc1)N=C=O", "product": "O=C=NC(Cc1ccccc1)C(Br)CBr", "reaction_enthalpy_kcal_per_mol": -30.6}
{"substituent": "propynyl", "molecule": "C=CC(C#CC)N=C=O", "product": "CC#CC(N=C=O)C(Br)CBr", "reaction_enthalpy_kcal_per_mol": -30.3}
{"substituent": "H", "molecule": "C=CCN=C=O", "product": "O=C=NCC(Br)CBr", "reaction_enthalpy_kcal_per_mol": -30.3}
{"substituent": "methyl", "molecule": "C=CC(C)N=C=O", "product": "CC(N=C=O)C(Br)CBr", "reaction_enthalpy_kcal_per_mol": -30.3}
{"substituent": "cyclopropyl", "molecule": "C=CC(N=C=O)C1CC1", "product": "O=C=NC(C(Br)CBr)C1CC1", "reaction_enthalpy_kcal_per_mol": -30.3}
{"substituent": "ethyl", "molecule": "C=CC(CC)N=C=O", "product": "CCC(N=C=O)C(Br)CBr", "reaction_enthalpy_kcal_per_mol": -30.3}
{"substituent": "acetyl", "molecule": "C=CC(N=C=O)C(C)=O", "product": "CC(=O)C(N=C=O)C(Br)CBr", "reaction_enthalpy_kcal_per_mol": -30.2}
{"substituent": "vinyl", "molecule": "C=CC(C=C)N=C=O", "product": "C=CC(N=C=O)C(Br)CBr", "reaction_enthalpy_kcal_per_mol": -30.1}
{"substituent": "ethynyl", "molecule": "C#CC(C=C)N=C=O", "product": "C#CC(N=C=O)C(Br)CBr", "reaction_enthalpy_kcal_per_mol": -29.9}
{"substituent": "methoxy", "molecule": "C=CC(N=C=O)OC", "product": "COC(N=C=O)C(Br)CBr", "reaction_enthalpy_kcal_per_mol": -29.8}
{"substituent": "2-furyl", "molecule": "C=CC(N=C=O)c1ccco1", "product": "O=C=NC(c1ccco1)C(Br)CBr", "reaction_enthalpy_kcal_per_mol": -29.7}
{"substituent": "4-methylphenyl", "molecule": "C=CC(N=C=O)c1ccc(C)cc1", "product": "Cc1ccc(C(N=C=O)C(Br)CBr)cc1", "reaction_enthalpy_kcal_per_mol": -29.6}
{"substituent": "4-chlorophenyl", "molecule": "C=CC(N=C=O)c1ccc(Cl)cc1", "product": "O=C=NC(c1ccc(Cl)cc1)C(Br)CBr", "reaction_enthalpy_kcal_per_mol": -29.5}
{"substituent": "4-cyanophenyl", "molecule": "C=CC(N=C=O)c1ccc(C#N)cc1", "product": "N#Cc1ccc(C(N=C=O)C(Br)CBr)cc1", "reaction_enthalpy_kcal_per_mol": -29.5}
{"substituent": "aminomethyl", "molecule": "C=CC(CN)N=C=O", "product": "NCC(N=C=O)C(Br)CBr", "reaction_enthalpy_kcal_per_mol": -29.4}
{"substituent": "4-(trifluoromethyl)phenyl", "molecule": "C=CC(N=C=O)c1ccc(C(F)(F)F)cc1", "product": "O=C=NC(c1ccc(C(F)(F)F)cc1)C(Br)CBr", "reaction_enthalpy_kcal_per_mol": -29.3}
{"substituent": "silyl", "molecule": "C=CC([SiH3])N=C=O", "product": "O=C=NC([SiH3])C(Br)CBr", "reaction_enthalpy_kcal_per_mol": -29.3}
{"substituent": "amino", "molecule": "C=CC(N)N=C=O", "product": "NC(N=C=O)C(Br)CBr", "reaction_enthalpy_kcal_per_mol": -29.2}
{"substituent": "carboxymethyl", "molecule": "C=CC(CC(=O)O)N=C=O", "product": "O=C=NC(CC(=O)O)C(Br)CBr", "reaction_enthalpy_kcal_per_mol": -29.2}
{"substituent": "2-thienyl", "molecule": "C=CC(N=C=O)c1cccs1", "product": "O=C=NC(c1cccs1)C(Br)CBr", "reaction_enthalpy_kcal_per_mol": -29.2}
{"substituent": "mercapto", "molecule": "C=CC(S)N=C=O", "product": "O=C=NC(S)C(Br)CBr", "reaction_enthalpy_kcal_per_mol": -29.2}
{"substituent": "4-nitrophenyl", "molecule": "C=CC(N=C=O)c1ccc([N+](=O)[O-])cc1", "product": "O=C=NC(c1ccc([N+](=O)[O-])cc1)C(Br)CBr", "reaction_enthalpy_kcal_per_mol": -29.1}
{"substituent": "hydroxymethyl", "molecule": "C=CC(CO)N=C=O", "product": "O=C=NC(CO)C(Br)CBr", "reaction_enthalpy_kcal_per_mol": -29.0}
{"substituent": "2-hydroxyethyl", "molecule": "C=CC(CCO)N=C=O", "product": "O=C=NC(CCO)C(Br)CBr", "reaction_enthalpy_kcal_per_mol": -28.9}
{"substituent": "chloromethyl", "molecule": "C=CC(CCl)N=C=O", "product": "O=C=NC(CCl)C(Br)CBr", "reaction_enthalpy_kcal_per_mol": -28.9}
{"substituent": "chloro", "molecule": "C=CC(Cl)N=C=O", "product": "O=C=NC(Cl)C(Br)CBr", "reaction_enthalpy_kcal_per_mol": -28.8}
{"substituent": "2-oxopropyl", "molecule": "C=CC(CC(C)=O)N=C=O", "product": "CC(=O)CC(N=C=O)C(Br)CBr", "reaction_enthalpy_kcal_per_mol": -28.7}
{"substituent": "nitro", "molecule": "C=CC(N=C=O)[N+](=O)[O-]", "product": "O=C=NC(C(Br)CBr)[N+](=O)[O-]", "reaction_enthalpy_kcal_per_mol": -28.4}
{"substituent": "methylthio", "molecule": "C=CC(N=C=O)SC", "product": "CSC(N=C=O)C(Br)CBr", "reaction_enthalpy_kcal_per_mol": -28.3}
{"substituent": "methoxycarbonyl", "molecule": "C=CC(N=C=O)C(=O)OC", "product": "COC(=O)C(N=C=O)C(Br)CBr", "reaction_enthalpy_kcal_per_mol": -28.3}
{"substituent": "carbamoyl", "molecule": "C=CC(N=C=O)C(N)=O", "product": "NC(=O)C(N=C=O)C(Br)CBr", "reaction_enthalpy_kcal_per_mol": -28.2}
{"substituent": "acetamido", "molecule": "C=CC(N=C=O)NC(C)=O", "product": "CC(=O)NC(N=C=O)C(Br)CBr", "reaction_enthalpy_kcal_per_mol": -28.0}
{"substituent": "phenoxy", "molecule": "C=CC(N=C=O)Oc1ccccc1", "product": "O=C=NC(Oc1ccccc1)C(Br)CBr", "reaction_enthalpy_kcal_per_mol": -27.8}
{"substituent": "dimethylamino", "molecule": "C=CC(N=C=O)N(C)C", "product": "CN(C)C(N=C=O)C(Br)CBr", "reaction_enthalpy_kcal_per_mol": -27.6}
{"substituent": "tert-butyl", "molecule": "C=CC(N=C=O)C(C)(C)C", "product": "CC(C)(C)C(N=C=O)C(Br)CBr", "reaction_enthalpy_kcal_per_mol": -27.4}
{"substituent": "trifluoromethoxy", "molecule": "C=CC(N=C=O)OC(F)(F)F", "product": "O=C=NC(OC(F)(F)F)C(Br)CBr", "reaction_enthalpy_kcal_per_mol": -27.3}
{"substituent": "dimethylphosphino", "molecule": "C=CC(N=C=O)P(C)C", "product": "CP(C)C(N=C=O)C(Br)CBr", "reaction_enthalpy_kcal_per_mol": -27.1}
{"substituent": "trifluoromethyl", "molecule": "C=CC(N=C=O)C(F)(F)F", "product": "O=C=NC(C(Br)CBr)C(F)(F)F", "reaction_enthalpy_kcal_per_mol": -26.2}
{"substituent": "methylsulfonyl", "molecule": "C=CC(N=C=O)S(C)(=O)=O", "product": "CS(=O)(=O)C(N=C=O)C(Br)CBr", "reaction_enthalpy_kcal_per_mol": -25.7}
{"substituent": "carboxy", "molecule": "C=CC(N=C=O)C(=O)O", "product": "O=C=NC(C(=O)O)C(Br)CBr", "reaction_enthalpy_kcal_per_mol": -25.2}

## Bond dissociation enthalpy

{"substituent": "isopropenyl", "molecule": "C=C(C)CCP(C)C", "product": "C=C(C)[CH]CP(C)C + [H]", "bond_dissociation_enthalpy_kcal_per_mol": 85.1}
{"substituent": "4-nitrophenyl", "molecule": "CP(C)CCc1ccc([N+](=O)[O-])cc1", "product": "CP(C)C[CH]c1ccc([N+](=O)[O-])cc1 + [H]", "bond_dissociation_enthalpy_kcal_per_mol": 85.6}
{"substituent": "formyl", "molecule": "CP(C)CCC=O", "product": "CP(C)C[CH]C=O + [H]", "bond_dissociation_enthalpy_kcal_per_mol": 88.1}
{"substituent": "amino", "molecule": "CP(C)CCN", "product": "CP(C)C[CH]N + [H]", "bond_dissociation_enthalpy_kcal_per_mol": 90.2}
{"substituent": "methoxy", "molecule": "COCCP(C)C", "product": "CO[CH]CP(C)C + [H]", "bond_dissociation_enthalpy_kcal_per_mol": 94.0}
{"substituent": "2-hydroxyethyl", "molecule": "CP(C)CCCCO", "product": "CP(C)C[CH]CCO + [H]", "bond_dissociation_enthalpy_kcal_per_mol": 96.4}
{"substituent": "methyl", "molecule": "CCCP(C)C", "product": "C[CH]CP(C)C + [H]", "bond_dissociation_enthalpy_kcal_per_mol": 97.0}
{"substituent": "methylsulfinyl", "molecule": "CP(C)CCS(C)=O", "product": "CP(C)C[CH]S(C)=O + [H]", "bond_dissociation_enthalpy_kcal_per_mol": 97.3}
{"substituent": "difluoromethyl", "molecule": "CP(C)CCC(F)F", "product": "CP(C)C[CH]C(F)F + [H]", "bond_dissociation_enthalpy_kcal_per_mol": 99.4}
{"substituent": "H", "molecule": "CCP(C)C", "product": "[CH2]CP(C)C + [H]", "bond_dissociation_enthalpy_kcal_per_mol": 99.7}

{"substituent": "trimethylsilyl", "molecule": "C[Si](C)(C)c1cccc(CCC(=O)O)c1", "product": "C[Si](C)(C)c1[c]c(CCC(=O)O)ccc1 + [H]", "bond_dissociation_enthalpy_kcal_per_mol": 110.8}
{"substituent": "tert-butyl", "molecule": "CC(C)(C)c1cccc(CCC(=O)O)c1", "product": "CC(C)(C)c1[c]c(CCC(=O)O)ccc1 + [H]", "bond_dissociation_enthalpy_kcal_per_mol": 111.4}
{"substituent": "dihydroxyboryl", "molecule": "O=C(O)CCc1cccc(B(O)O)c1", "product": "O=C(O)CCc1[c]c(B(O)O)ccc1 + [H]", "bond_dissociation_enthalpy_kcal_per_mol": 111.4}
{"substituent": "acetyl", "molecule": "CC(=O)c1cccc(CCC(=O)O)c1", "product": "CC(=O)c1[c]c(CCC(=O)O)ccc1 + [H]", "bond_dissociation_enthalpy_kcal_per_mol": 112.0}
{"substituent": "cyclopropyl", "molecule": "O=C(O)CCc1cccc(C2CC2)c1", "product": "O=C(O)CCc1[c]c(C2CC2)ccc1 + [H]", "bond_dissociation_enthalpy_kcal_per_mol": 112.0}
{"substituent": "2-hydroxyethyl", "molecule": "O=C(O)CCc1cccc(CCO)c1", "product": "O=C(O)CCc1[c]c(CCO)ccc1 + [H]", "bond_dissociation_enthalpy_kcal_per_mol": 112.2}
{"substituent": "methyl", "molecule": "Cc1cccc(CCC(=O)O)c1", "product": "Cc1[c]c(CCC(=O)O)ccc1 + [H]", "bond_dissociation_enthalpy_kcal_per_mol": 112.3}
{"substituent": "benzyl", "molecule": "O=C(O)CCc1cccc(Cc2ccccc2)c1", "product": "O=C(O)CCc1[c]c(Cc2ccccc2)ccc1 + [H]", "bond_dissociation_enthalpy_kcal_per_mol": 112.3}
{"substituent": "methoxymethyl", "molecule": "COCc1cccc(CCC(=O)O)c1", "product": "COCc1[c]c(CCC(=O)O)ccc1 + [H]", "bond_dissociation_enthalpy_kcal_per_mol": 112.5}
{"substituent": "phenyl", "molecule": "O=C(O)CCc1cccc(-c2ccccc2)c1", "product": "O=C(O)CCc1[c]c(-c2ccccc2)ccc1 + [H]", "bond_dissociation_enthalpy_kcal_per_mol": 112.5}
{"substituent": "methylthio", "molecule": "CSc1cccc(CCC(=O)O)c1", "product": "CSc1[c]c(CCC(=O)O)ccc1 + [H]", "bond_dissociation_enthalpy_kcal_per_mol": 112.6}
{"substituent": "2-thienyl", "molecule": "O=C(O)CCc1cccc(-c2cccs2)c1", "product": "O=C(O)CCc1[c]c(-c2cccs2)ccc1 + [H]", "bond_dissociation_enthalpy_kcal_per_mol": 112.6}
{"substituent": "2-furyl", "molecule": "O=C(O)CCc1cccc(-c2ccco2)c1", "product": "O=C(O)CCc1[c]c(-c2ccco2)ccc1 + [H]", "bond_dissociation_enthalpy_kcal_per_mol": 112.6}
{"substituent": "H", "molecule": "O=C(O)CCc1ccccc1", "product": "O=C(O)CCc1[c]cccc1 + [H]", "bond_dissociation_enthalpy_kcal_per_mol": 112.7}
{"substituent": "cyanomethyl", "molecule": "N#CCc1cccc(CCC(=O)O)c1", "product": "N#CCc1[c]c(CCC(=O)O)ccc1 + [H]", "bond_dissociation_enthalpy_kcal_per_mol": 112.9}
{"substituent": "hydroxymethyl", "molecule": "O=C(O)CCc1cccc(CO)c1", "product": "O=C(O)CCc1[c]c(CO)ccc1 + [H]", "bond_dissociation_enthalpy_kcal_per_mol": 112.9}
{"substituent": "methoxy", "molecule": "COc1cccc(CCC(=O)O)c1", "product": "COc1[c]c(CCC(=O)O)ccc1 + [H]", "bond_dissociation_enthalpy_kcal_per_mol": 113.1}
{"substituent": "amino", "molecule": "Nc1cccc(CCC(=O)O)c1", "product": "Nc1[c]c(CCC(=O)O)ccc1 + [H]", "bond_dissociation_enthalpy_kcal_per_mol": 113.3}
{"substituent": "carboxy", "molecule": "O=C(O)CCc1cccc(C(=O)O)c1", "product": "O=C(O)CCc1[c]c(C(=O)O)ccc1 + [H]", "bond_dissociation_enthalpy_kcal_per_mol": 113.6}
{"substituent": "ethynyl", "molecule": "C#Cc1cccc(CCC(=O)O)c1", "product": "C#Cc1[c]c(CCC(=O)O)ccc1 + [H]", "bond_dissociation_enthalpy_kcal_per_mol": 113.6}
{"substituent": "bromo", "molecule": "O=C(O)CCc1cccc(Br)c1", "product": "O=C(O)CCc1[c]c(Br)ccc1 + [H]", "bond_dissociation_enthalpy_kcal_per_mol": 113.6}
{"substituent": "hydroxy", "molecule": "O=C(O)CCc1cccc(O)c1", "product": "O=C(O)CCc1[c]c(O)ccc1 + [H]", "bond_dissociation_enthalpy_kcal_per_mol": 113.7}
{"substituent": "formyl", "molecule": "O=Cc1cccc(CCC(=O)O)c1", "product": "O=Cc1[c]c(CCC(=O)O)ccc1 + [H]", "bond_dissociation_enthalpy_kcal_per_mol": 114.0}
{"substituent": "cyano", "molecule": "N#Cc1cccc(CCC(=O)O)c1", "product": "N#Cc1[c]c(CCC(=O)O)ccc1 + [H]", "bond_dissociation_enthalpy_kcal_per_mol": 114.1}
{"substituent": "acetoxy", "molecule": "CC(=O)Oc1cccc(CCC(=O)O)c1", "product": "CC(=O)Oc1[c]c(CCC(=O)O)ccc1 + [H]", "bond_dissociation_enthalpy_kcal_per_mol": 114.5}